# Conformers (computed, gas phase, atoms numbered as in the SMILES, hydrogens last, ±0.004 eV)

## CC(=O)/C(Cc1ccncc1)=N\O

conformer,shape,relative energy (eV)
1,C1-C2-C4-C5 -146°; C2-C4-C5-C6 68°; C4-C5-C6-C7 77°; C4-N12-O13-H23 179°,0.000
2,C1-C2-C4-C5 -117°; C2-C4-C5-C6 62°; C4-C5-C6-C7 81°; C4-N12-O13-H23 178°,0.007
3,C1-C2-C4-C5 112°; C2-C4-C5-C6 72°; C4-C5-C6-C7 -117°; C4-N12-O13-H23 -180°,0.106

## CC(=O)C/C(=N/O)C(=O)O

conformer,shape,relative energy (eV)
1,C1-C2-C4-C5 -156°; C2-C4-C5-N6 -115°; C5-N6-O7-H16 -176°; C4-C5-C8-O9 9°; C5-C8-O10-H17 -3°; hydrogen bond O10-H···O7 1.75 Å,0.000
2,C1-C2-C4-C5 -170°; C2-C4-C5-N6 104°; C5-N6-O7-H16 -180°; C4-C5-C8-O9 -103°; C5-C8-O10-H17 -6°; hydrogen bond O10-H···O3 1.84 Å,0.085
3,C1-C2-C4-C5 179°; C2-C4-C5-N6 -124°; C5-N6-O7-H16 179°; C4-C5-C8-O9 38°; C5-C8-O10-H17 177°,0.090
4,C1-C2-C4-C5 43°; C2-C4-C5-N6 93°; C5-N6-O7-H16 -180°; C4-C5-C8-O9 -6°; C5-C8-O10-H17 4°; hydrogen bond O10-H···O7 1.72 Å,0.100

## CC(=O)C/C(=N/O)C(C)C

conformer,shape,relative energy (eV)
1,C1-C2-C4-C5 -71°; C2-C4-C5-N6 109°; C5-N6-O7-H16 -177°; C4-C5-C8-C9 93°,0.000
2,C1-C2-C4-C5 -47°; C2-C4-C5-N6 102°; C5-N6-O7-H16 180°; C4-C5-C8-C9 34°,0.021
3,C1-C2-C4-C5 -173°; C2-C4-C5-N6 113°; C5-N6-O7-H16 -178°; C4-C5-C8-C9 109°,0.048
4,C1-C2-C4-C5 170°; C2-C4-C5-N6 103°; C5-N6-O7-H16 178°; C4-C5-C8-C9 29°,0.051
5,C1-C2-C4-C5 -81°; C2-C4-C5-N6 111°; C5-N6-O7-H16 -178°; C4-C5-C8-C9 -119°,0.064

## CC(=O)C/C(=N\O)C(C)C

conformer,shape,relative energy (eV)
1,C1-C2-C4-C5 -59°; C2-C4-C5-N6 92°; C5-N6-O7-H16 177°; C4-C5-C8-C9 -68°,0.000
2,C1-C2-C4-C5 145°; C2-C4-C5-N6 -67°; C5-N6-O7-H16 177°; C4-C5-C8-C9 64°,0.002
3,C1-C2-C4-C5 85°; C2-C4-C5-N6 -97°; C5-N6-O7-H16 -176°; C4-C5-C8-C9 76°,0.010
4,C1-C2-C4-C5 142°; C2-C4-C5-N6 -71°; C5-N6-O7-H16 177°; C4-C5-C8-C9 68°,0.021

## CC(=O)C/C(=N\O)OC(F)(F)F

conformer,shape,relative energy (eV)
1,C1-C2-C4-C5 -33°; C2-C4-C5-N6 99°; C5-N6-O7-H18 177°; C4-C5-O8-C9 173°; C5-O8-C9-F10 -178°,0.000
2,C1-C2-C4-C5 173°; C2-C4-C5-N6 -88°; C5-N6-O7-H18 179°; C4-C5-O8-C9 -174°; C5-O8-C9-F10 -64°,0.013
3,C1-C2-C4-C5 179°; C2-C4-C5-N6 94°; C5-N6-O7-H18 -178°; C4-C5-O8-C9 173°; C5-O8-C9-F10 65°,0.014

## CC(=O)C/C(=N/O)S(C)(=O)=O

conformer,shape,relative energy (eV)
1,C1-C2-C4-C5 158°; C2-C4-C5-N6 111°; C5-N6-O7-H17 -179°; C4-C5-S8-C9 116°,0.000
2,C1-C2-C4-C5 175°; C2-C4-C5-N6 106°; C5-N6-O7-H17 -179°; C4-C5-S8-C9 117°,0.044
3,C1-C2-C4-C5 -150°; C2-C4-C5-N6 -116°; C5-N6-O7-H17 -177°; C4-C5-S8-C9 119°,0.145
4,C1-C2-C4-C5 46°; C2-C4-C5-N6 90°; C5-N6-O7-H17 178°; C4-C5-S8-C9 -125°,0.156